Isomers of C6H11F2NO, computed (gas phase, 298.15 K, machine-learned potential, ±0.8 kJ/mol):

isomer: relative enthalpy (kJ/mol)
CN(C)[C@@H](O)/C=C/C(F)F: 0
CN(C)[C@@H](O)/C=C\C(F)F: 8